Calculated electron affinities of radicals (gas phase, 298.15 K, ±0.5 kcal/mol):

{"radical": "COC1CO[C](C#N)C1", "anion": "COC1CO[C-](C#N)C1", "electron_affinity_kcal_per_mol": 26.0}
{"radical": "COC1CO[C](C(C)=O)C1", "anion": "COC1CO[C-](C(C)=O)C1", "electron_affinity_kcal_per_mol": 26.8}
{"radical": "COC1CO[C](C(=O)O)C1", "anion": "COC1CO[C-](C(=O)O)C1", "electron_affinity_kcal_per_mol": 28.7}
{"radical": "[CH2]C(=O)C1CC(OC)CO1", "anion": "[CH2-]C(=O)C1CC(OC)CO1", "electron_affinity_kcal_per_mol": 46.9}
{"radical": "COC1COC(C([O])=O)C1", "anion": "COC1COC(C(=O)[O-])C1", "electron_affinity_kcal_per_mol": 83.8}